# Conformers of CC[C@]1(OC(F)(F)F)C[C@H]2CCC[C@H](C(F)(F)NN)[C@H]2C[C@H]1Cl (computed, isolated molecules, atoms numbered as in the SMILES, hydrogens last, ±0.4 kJ/mol)

conformer: shape, energy above the lowest (kJ/mol)
1: C1-C2-C3-O4 87°; C2-C3-O4-C5 -48°; C3-O4-C5-F6 -52°; C13-C14-C15-F16 -60°; C14-C15-N18-N19 -60°; C2 on C3 equatorial; O4 on C3 axial; C11 on C10 axial; C14 on C20 equatorial; Cl23 on C22 equatorial; C9 on C10 equatorial; C15 on C14 axial; C21 on C20 axial, 0.0
2: C1-C2-C3-O4 -62°; C2-C3-O4-C5 -47°; C3-O4-C5-F6 -47°; C13-C14-C15-F16 176°; C14-C15-N18-N19 173°; C2 on C3 equatorial; O4 on C3 axial; C11 on C10 axial; C14 on C20 equatorial; Cl23 on C22 equatorial; C9 on C10 equatorial; C15 on C14 axial; C21 on C20 axial, 17.1
3: C1-C2-C3-O4 -63°; C2-C3-O4-C5 -46°; C3-O4-C5-F6 75°; C13-C14-C15-F16 52°; C14-C15-N18-N19 -176°, 17.3
4: C1-C2-C3-O4 -62°; C2-C3-O4-C5 -47°; C3-O4-C5-F6 -166°; C13-C14-C15-F16 166°; C14-C15-N18-N19 -92°; C2 on C3 equatorial; O4 on C3 axial; C11 on C10 axial; C14 on C20 equatorial; Cl23 on C22 equatorial; C9 on C10 equatorial; C15 on C14 axial; C21 on C20 axial, 18.5
5: C1-C2-C3-O4 176°; C2-C3-O4-C5 68°; C3-O4-C5-F6 78°; C13-C14-C15-F16 180°; C14-C15-N18-N19 -173°, 20.8